Enthalpies of homolysis, calculated (gas phase, 298.15 K, some bonds left out, ±0.5 kcal/mol):

CS(=O)(=O)c1nc(CN)cs1:

| bond | radicals formed | enthalpy of homolysis (kcal/mol) |
| --- | --- | --- |
| C-S | [CH3] + NCc1csc([S](=O)=O)n1 | 73.5 |
| C-S | C[S](=O)=O + NCc1cs[c]n1 | 77.8 |
| C-C | CS(=O)(=O)c1n[c]cs1 + [CH2]N | 100.2 |
| C-N | [CH2]c1csc(S(C)(=O)=O)n1 + [NH2] | 75.4 |
| C-H | [CH2]S(=O)(=O)c1nc(CN)cs1 + [H] | 104.7 |
| C-H | CS(=O)(=O)c1nc([CH]N)cs1 + [H] | 80.4 |
| N-H | CS(=O)(=O)c1nc(C[NH])cs1 + [H] | 100.0 |
| C-H | CS(=O)(=O)c1nc(CN)[c]s1 + [H] | 118.7 |

CS(=O)(=O)c1nc(Cc2ccccc2)cs1:

| bond | radicals formed | enthalpy of homolysis (kcal/mol) |
| --- | --- | --- |
| C-S | [CH3] + O=[S](=O)c1nc(Cc2ccccc2)cs1 | 73.8 |
| C-S | C[S](=O)=O + [c]1nc(Cc2ccccc2)cs1 | 77.2 |
| C-C | CS(=O)(=O)c1n[c]cs1 + [CH2]c1ccccc1 | 95.2 |
| C-C | [CH2]c1csc(S(C)(=O)=O)n1 + [c]1ccccc1 | 92.4 |
| C-H | [CH2]S(=O)(=O)c1nc(Cc2ccccc2)cs1 + [H] | 104.7 |
| C-H | CS(=O)(=O)c1nc([CH]c2ccccc2)cs1 + [H] | 82.0 |
| C-H | CS(=O)(=O)c1nc(Cc2[c]cccc2)cs1 + [H] | 112.5 |
| C-H | CS(=O)(=O)c1nc(Cc2c[c]ccc2)cs1 + [H] | 112.6 |
| C-H | CS(=O)(=O)c1nc(Cc2cc[c]cc2)cs1 + [H] | 113.0 |
| C-H | CS(=O)(=O)c1nc(Cc2ccccc2)[c]s1 + [H] | 118.5 |

CS(=O)(=O)c1nc(Cl)cs1:

| bond | radicals formed | enthalpy of homolysis (kcal/mol) |
| --- | --- | --- |
| C-S | [CH3] + O=[S](=O)c1nc(Cl)cs1 | 76.1 |
| C-S | C[S](=O)=O + Clc1cs[c]n1 | 76.9 |
| C-Cl | CS(=O)(=O)c1n[c]cs1 + [Cl] | 95.8 |
| C-H | [CH2]S(=O)(=O)c1nc(Cl)cs1 + [H] | 103.7 |
| C-H | CS(=O)(=O)c1nc(Cl)[c]s1 + [H] | 119.1 |

CS(=O)(=O)c1nc(N)cs1:

| bond | radicals formed | enthalpy of homolysis (kcal/mol) |
| --- | --- | --- |
| C-S | [CH3] + Nc1csc([S](=O)=O)n1 | 73.5 |
| C-S | C[S](=O)=O + Nc1cs[c]n1 | 78.8 |
| C-N | CS(=O)(=O)c1n[c]cs1 + [NH2] | 108.4 |
| C-H | [CH2]S(=O)(=O)c1nc(N)cs1 + [H] | 104.5 |
| N-H | CS(=O)(=O)c1nc([NH])cs1 + [H] | 91.2 |
| C-H | CS(=O)(=O)c1nc(N)[c]s1 + [H] | 117.7 |

CS(=O)(=O)c1nc(S)cs1:

| bond | radicals formed | enthalpy of homolysis (kcal/mol) |
| --- | --- | --- |
| C-S | [CH3] + O=[S](=O)c1nc(S)cs1 | 73.9 |
| C-S | CS(=O)(=O)c1n[c]cs1 + [SH] | 89.8 |
| C-H | [CH2]S(=O)(=O)c1nc(S)cs1 + [H] | 104.7 |
| S-H | CS(=O)(=O)c1nc([S])cs1 + [H] | 81.3 |
| C-H | CS(=O)(=O)c1nc(S)[c]s1 + [H] | 119.4 |

CSc1csc(C(=O)O)n1:

| bond | radicals formed | enthalpy of homolysis (kcal/mol) |
| --- | --- | --- |
| C-S | [CH3] + O=C(O)c1nc([S])cs1 | 68.3 |
| C-S | C[S] + O=C(O)c1n[c]cs1 | 88.9 |
| C-C | CSc1cs[c]n1 + O=[C]O | 103.7 |
| C-O | CSc1csc([C]=O)n1 + [OH] | 109.7 |
| C-H | [CH2]Sc1csc(C(=O)O)n1 + [H] | 95.2 |
| C-H | CSc1[c]sc(C(=O)O)n1 + [H] | 119.7 |
| O-H | CSc1csc(C([O])=O)n1 + [H] | 112.0 |

CSc1csc(C(C)C)n1:

| bond | radicals formed | enthalpy of homolysis (kcal/mol) |
| --- | --- | --- |
| C-S | [CH3] + CC(C)c1nc([S])cs1 | 66.9 |
| C-S | C[S] + CC(C)c1n[c]cs1 | 88.3 |
| C-C | CSc1cs[c]n1 + C[CH]C | 102.7 |
| C-C | C[CH]c1nc(SC)cs1 + [CH3] | 74.2 |
| C-H | [CH2]Sc1csc(C(C)C)n1 + [H] | 94.7 |
| C-H | CSc1[c]sc(C(C)C)n1 + [H] | 119.3 |
| C-H | CSc1csc([C](C)C)n1 + [H] | 82.0 |
| C-H | [CH2]C(C)c1nc(SC)cs1 + [H] | 101.9 |

CSc1csc(C2CC2)n1:

| bond | radicals formed | enthalpy of homolysis (kcal/mol) |
| --- | --- | --- |
| C-S | [CH3] + [S]c1csc(C2CC2)n1 | 66.6 |
| C-S | C[S] + [c]1csc(C2CC2)n1 | 88.4 |
| C-C | CSc1cs[c]n1 + [CH]1CC1 | 114.9 |
| C-H | [CH2]Sc1csc(C2CC2)n1 + [H] | 94.6 |
| C-H | CSc1[c]sc(C2CC2)n1 + [H] | 118.7 |
| C-H | CSc1csc([C]2CC2)n1 + [H] | 97.5 |
| C-H | CSc1csc(C2[CH]C2)n1 + [H] | 109.1 |